Computed geometry and vibrations (gas phase, Å, at the energy minimum)

**CS[C@H](O)Cc1cccs1, C7H10OS2**

20
C7H10OS2
C -0.9730 -1.4218 -1.2927
C -0.7474 1.0801 -0.7342
C -1.2648 -0.3107 -0.5511
H -1.4875 -3.5765 -1.2520
H 2.7429 1.3375 1.8253
O 0.0501 1.4728 1.5444
C 3.0688 1.1717 0.8021
C 0.4250 1.4283 0.1883
H -1.5334 1.8103 -0.5386
H -0.4251 1.2011 -1.7687
C -1.5925 -2.6031 -0.7993
S 1.7979 0.2826 -0.1151
H 3.9582 0.5470 0.8035
H -0.1791 0.5754 1.8114
H -2.9272 -3.0731 0.8858
H -0.3294 -1.3901 -2.1594
C -2.3465 -2.3699 0.3137
S -2.3090 -0.7167 0.7596
H 0.7721 2.4342 -0.0469
H 3.2998 2.1211 0.3239

Harmonic vibrations (cm^-1): 34, 63, 72, 125, 150, 187, 236, 266, 346, 368, 443, 480, 527, 570, 637, 665, 708, 744, 752, 774, 849, 870, 900, 918, 972, 980, 995, 1063, 1090, 1098, 1168, 1212, 1254, 1263, 1300, 1353, 1367, 1397, 1426, 1472, 1477, 1483, 1495, 1581, 3049, 3052, 3079, 3107, 3140, 3154, 3208, 3226, 3256, 3769
Zero-point energy: 4.288 eV
Entropy at 298.15 K (vibrations below 60 cm^-1 counted as 60): 436.6 J/(mol K)
Rotational constants (GHz): 1.941, 0.620, 0.551

**CSC[C@H](O)NC(C)=O, C5H11NO2S**

20
C5H11NO2S
C 0.0160 -2.9739 1.5131
C 0.4084 -2.2446 0.2565
H -0.3802 -3.9484 1.2425
O 1.0499 -2.7821 -0.6382
H 0.2648 1.8124 -1.7338
H -0.3380 4.1829 1.3233
C 0.4541 -0.1624 -0.9798
H -1.2017 1.1806 -0.9644
O -0.0036 -0.7126 -2.1838
H 0.3882 -1.5953 -2.2201
N 0.0226 -0.9508 0.1595
C -0.1147 1.2372 -0.8918
H 0.9107 -3.1292 2.1134
H -1.5734 3.4214 0.3063
H -0.7169 -2.4293 2.1037
S 0.3597 2.0274 0.6625
H -0.1108 4.1203 -0.4327
H 1.5478 -0.1360 -0.9748
C -0.5055 3.5878 0.4293
H -0.4774 -0.5053 0.9093

Harmonic vibrations (cm^-1): 42, 48, 82, 85, 122, 151, 182, 205, 238, 347, 405, 420, 448, 544, 578, 639, 698, 743, 809, 869, 969, 975, 998, 1006, 1040, 1063, 1103, 1117, 1203, 1269, 1279, 1316, 1362, 1399, 1406, 1448, 1477, 1480, 1488, 1493, 1498, 1557, 1725, 3030, 3046, 3055, 3059, 3119, 3135, 3140, 3150, 3158, 3632, 3733
Zero-point energy: 4.500 eV
Entropy at 298.15 K (vibrations below 60 cm^-1 counted as 60): 446.2 J/(mol K)
Rotational constants (GHz): 2.601, 0.689, 0.576